# Computed bond dissociation enthalpy by substituent (isolated molecules, 298.15 K, machine-learned potential, ±1.8 kJ/mol)

| substituent | molecule | product | bond dissociation enthalpy (kJ/mol) |
| --- | --- | --- | --- |
| acetyl | COC(=O)C1C=C1C(C)=O | COC(=O)C1[C]=C1C(C)=O + [H] | 461.5 |
| H | COC(=O)C1C=C1 | COC(=O)C1[C]=C1 + [H] | 461.8 |
| formyl | COC(=O)C1C=C1C=O | COC(=O)C1[C]=C1C=O + [H] | 463.5 |
| carbamoyl | COC(=O)C1C=C1C(N)=O | COC(=O)C1[C]=C1C(N)=O + [H] | 465.3 |
| 4-(trifluoromethyl)phenyl | COC(=O)C1C=C1c1ccc(C(F)(F)F)cc1 | COC(=O)C1[C]=C1c1ccc(C(F)(F)F)cc1 + [H] | 466.2 |
| trifluoromethyl | COC(=O)C1C=C1C(F)(F)F | COC(=O)C1[C]=C1C(F)(F)F + [H] | 475.3 |
| 2-oxopropyl | COC(=O)C1C=C1CC(C)=O | COC(=O)C1[C]=C1CC(C)=O + [H] | 457.4 |

| substituent | molecule | product | bond dissociation enthalpy (kJ/mol) |
| --- | --- | --- | --- |
| acetyl | CC(=O)CSCN | [CH2]C(C)=O + NC[S] | 288.9 |
| trifluoromethyl | NCSCC(F)(F)F | NC[S] + [CH2]C(F)(F)F | 313.4 |
| bromo | NCSCBr | NC[S] + [CH2]Br | 305.8 |
| vinyl | C=CCSCN | [CH2]C=C + NC[S] | 252.7 |
| cyanomethyl | N#CCCSCN | [CH2]CC#N + NC[S] | 310.3 |
| methylthio | CSCSCN | [CH2]SC + NC[S] | 281.8 |
| methoxy | COCSCN | [CH2]OC + NC[S] | 298.0 |
| cyclopropyl | NCSCC1CC1 | NC[S] + [CH2]C1CC1 | 297.6 |
| hydroxy | NCSCO | NC[S] + [CH2]O | 307.2 |
| dimethylamino | CN(C)CSCN | [CH2]N(C)C + NC[S] | 283.1 |
| ethynyl | C#CCSCN | C#C[CH2] + NC[S] | 257.6 |
| H | CSCN | [CH3] + NC[S] | 307.9 |
| benzyl | NCSCCc1ccccc1 | NC[S] + [CH2]Cc1ccccc1 | 309.8 |
| fluoro | NCSCF | NC[S] + [CH2]F | 317.8 |
| tert-butyl | CC(C)(C)CSCN | [CH2]C(C)(C)C + NC[S] | 309.9 |
| cyano | N#CCSCN | [CH2]C#N + NC[S] | 273.3 |
| phenyl | NCSCc1ccccc1 | NC[S] + [CH2]c1ccccc1 | 262.4 |
| acetoxy | CC(=O)OCSCN | [CH2]OC(C)=O + NC[S] | 309.0 |
| acetamido | CC(=O)NCSCN | [CH2]NC(C)=O + NC[S] | 286.5 |
| carbamoyl | NCSCC(N)=O | NC[S] + [CH2]C(N)=O | 298.8 |
| hydroxymethyl | NCSCCO | NC[S] + [CH2]CO | 323.8 |
| isopropyl | CC(C)CSCN | [CH2]C(C)C + NC[S] | 309.5 |
| nitro | NCSC[N+](=O)[O-] | NC[S] + [CH2][N+](=O)[O-] | 306.5 |
| amino | NCSCN | [CH2]N + NC[S] | 284.8 |
| aminomethyl | NCCSCN | [CH2]CN + NC[S] | 310.0 |
| fluoromethyl | NCSCCF | NC[S] + [CH2]CF | 312.0 |
| chloro | NCSCCl | NC[S] + [CH2]Cl | 299.7 |
| ethyl | CCCSCN | [CH2]CC + NC[S] | 307.6 |
| carboxy | NCSCC(=O)O | NC[S] + [CH2]C(=O)O | 290.3 |
| methylsulfonyl | CS(=O)(=O)CSCN | [CH2]S(C)(=O)=O + NC[S] | 326.8 |
| methyl | CCSCN | [CH2]C + NC[S] | 305.6 |
| isopropenyl | C=C(C)CSCN | [CH2]C(=C)C + NC[S] | 257.7 |
| formyl | NCSCC=O | NC[S] + [CH2]C=O | 284.1 |
| mercapto | NCSCS | NC[S] + [CH2]S | 278.5 |
| methoxycarbonyl | COC(=O)CSCN | [CH2]C(=O)OC + NC[S] | 292.9 |

| substituent | molecule | product | bond dissociation enthalpy (kJ/mol) |
| --- | --- | --- | --- |
| 2-hydroxyethyl | CC(N)(O)CCO | CC(N)([O])CCO + [H] | 442.2 |
| acetamido | CC(=O)NC(C)(N)O | CC(=O)NC(C)(N)[O] + [H] | 463.6 |
| 4-methoxyphenyl | COc1ccc(C(C)(N)O)cc1 | COc1ccc(C(C)(N)[O])cc1 + [H] | 441.2 |
| methoxy | COC(C)(N)O | COC(C)(N)[O] + [H] | 442.7 |
| vinyl | C=CC(C)(N)O | C=CC(C)(N)[O] + [H] | 439.2 |
| nitro | CC(N)(O)[N+](=O)[O-] | CC(N)([O])[N+](=O)[O-] + [H] | 459.3 |
| 4-cyanophenyl | CC(N)(O)c1ccc(C#N)cc1 | CC(N)([O])c1ccc(C#N)cc1 + [H] | 442.0 |
| ethynyl | C#CC(C)(N)O | C#CC(C)(N)[O] + [H] | 444.4 |
| trifluoromethoxy | CC(N)(O)OC(F)(F)F | CC(N)([O])OC(F)(F)F + [H] | 445.1 |
| cyano | CC(N)(O)C#N | CC(N)([O])C#N + [H] | 446.8 |
| difluoromethyl | CC(N)(O)C(F)F | CC(N)([O])C(F)F + [H] | 450.7 |
| hydroxymethyl | CC(N)(O)CO | CC(N)([O])CO + [H] | 448.3 |
| acetoxy | CC(=O)OC(C)(N)O | CC(=O)OC(C)(N)[O] + [H] | 452.3 |
| methoxycarbonyl | COC(=O)C(C)(N)O | COC(=O)C(C)(N)[O] + [H] | 449.1 |
| methoxymethyl | COCC(C)(N)O | COCC(C)(N)[O] + [H] | 451.8 |
| 4-aminophenyl | CC(N)(O)c1ccc(N)cc1 | CC(N)([O])c1ccc(N)cc1 + [H] | 441.6 |
| benzyl | CC(N)(O)Cc1ccccc1 | CC(N)([O])Cc1ccccc1 + [H] | 443.2 |
| 4-pyridyl | CC(N)(O)c1ccncc1 | CC(N)([O])c1ccncc1 + [H] | 442.4 |
| fluoro | CC(N)(O)F | CC(N)([O])F + [H] | 446.6 |
| 2-thienyl | CC(N)(O)c1cccs1 | CC(N)([O])c1cccs1 + [H] | 445.2 |
| H | CC(N)O | CC(N)[O] + [H] | 442.4 |
| fluoromethyl | CC(N)(O)CF | CC(N)([O])CF + [H] | 449.0 |
| formyl | CC(N)(O)C=O | CC(N)([O])C=O + [H] | 446.0 |
| tert-butyl | CC(C)(C)C(C)(N)O | CC(C)(C)C(C)(N)[O] + [H] | 434.8 |
| carbamoyl | CC(N)(O)C(N)=O | CC(N)([O])C(N)=O + [H] | 451.4 |
| methyl | CC(C)(N)O | CC(C)(N)[O] + [H] | 438.9 |
| 4-(trifluoromethyl)phenyl | CC(N)(O)c1ccc(C(F)(F)F)cc1 | CC(N)([O])c1ccc(C(F)(F)F)cc1 + [H] | 440.1 |
| propynyl | CC#CC(C)(N)O | CC#CC(C)(N)[O] + [H] | 443.7 |
| 4-fluorophenyl | CC(N)(O)c1ccc(F)cc1 | CC(N)([O])c1ccc(F)cc1 + [H] | 441.7 |
| cyclopropyl | CC(N)(O)C1CC1 | CC(N)([O])C1CC1 + [H] | 435.7 |
| 4-methylphenyl | Cc1ccc(C(C)(N)O)cc1 | Cc1ccc(C(C)(N)[O])cc1 + [H] | 441.3 |
| carboxymethyl | CC(N)(O)CC(=O)O | CC(N)([O])CC(=O)O + [H] | 457.7 |
| propargyl | C#CCC(C)(N)O | C#CCC(C)(N)[O] + [H] | 447.5 |
| 2-oxopropyl | CC(=O)CC(C)(N)O | CC(=O)CC(C)(N)[O] + [H] | 448.2 |
| isopropyl | CC(C)C(C)(N)O | CC(C)C(C)(N)[O] + [H] | 435.8 |
| trifluoromethyl | CC(N)(O)C(F)(F)F | CC(N)([O])C(F)(F)F + [H] | 446.6 |
| cyanomethyl | CC(N)(O)CC#N | CC(N)([O])CC#N + [H] | 446.9 |
| allyl | C=CCC(C)(N)O | C=CCC(C)(N)[O] + [H] | 439.8 |
| dihydroxyboryl | CC(N)(O)B(O)O | CC(N)([O])B(O)O + [H] | 428.4 |
| hydroxy | CC(N)(O)O | CC(N)([O])O + [H] | 442.8 |